# Geometry, computed (isolated molecules, Å, at the energy minimum)

## COC(Cc1ccc(C#N)cc1)(OC)C(F)F, C12H13F2NO2

Rotational constants (GHz): 0.968, 0.246, 0.236

30
C12H13F2NO2
C 1.3815 1.0776 -4.7656
N 1.6393 1.5361 -5.7975
F 2.1297 0.2714 1.6283
C 0.1098 -1.1792 0.3500
C -1.9602 1.4153 1.9613
H -1.8646 1.0814 2.9923
H -1.4805 2.3865 1.8546
H 3.1040 0.0501 -3.0111
O -1.4045 0.4588 1.0589
H -2.1621 -1.4807 2.4756
C 1.7614 -0.5365 -1.4381
F 0.7926 1.7087 2.5753
H 0.9528 1.5106 0.6035
H -1.2664 -1.9199 3.9462
C -0.1939 -0.1416 1.4386
H -1.5951 -0.1218 -1.4850
H 2.5502 -0.9197 -0.8055
H -0.7748 -1.8087 0.2634
H 0.9374 -1.7918 0.7030
C 0.4390 -0.5909 -0.9964
C -0.2660 0.4588 -3.0591
H -0.8444 -2.6758 2.4009
C -1.1863 -1.7561 2.8764
C 0.9330 0.8978 1.5036
H -3.0094 1.4973 1.6943
O -0.2467 -0.7049 2.7119
C -0.5694 -0.0893 -1.8226
H -1.0477 0.8453 -3.6964
C 1.0625 0.5110 -3.4870
C 2.0787 0.0102 -2.6737

## N#C[C@H](Cc1ccncc1)C1CCC1, C12H14N2

Rotational constants (GHz): 1.231, 0.419, 0.357

28
C12H14N2
H -2.9027 1.5595 -0.2258
H -0.0774 1.3833 1.4074
H 1.0997 -0.3504 3.0140
H 0.4548 -2.5835 3.8552
H 0.5050 -4.1925 0.0825
C 0.9731 -1.1727 2.3218
C 1.0020 -2.1026 0.1366
H -1.1198 -0.1614 -0.1791
C 1.1745 -0.9921 0.9554
C 1.5327 0.3566 0.4007
C 0.6414 -3.3186 0.7066
C -2.0082 1.7154 -0.8241
H 1.1477 -2.0278 -0.9329
H 0.1607 1.5534 -2.3618
H -1.7315 2.7692 -0.7939
N 1.1169 3.6978 -0.3346
C -0.5227 0.7596 -2.0576
H -2.2002 1.8886 -3.0723
C -1.9934 1.1814 -2.2739
H -0.1911 -0.1852 -2.4837
H -2.6420 0.3142 -2.3855
C -0.7883 0.8143 -0.5366
N 0.4434 -3.4967 2.0140
C 0.7605 2.6492 -0.0012
H 2.3263 0.8031 1.0003
C 0.6129 -2.4268 2.7960
C 0.3180 1.3065 0.3909
H 1.9081 0.2584 -0.6185

## CC[C@H]1[C@H](Cn2cc(C)nn2)CC[C@H]2CCC[C@H]21, C15H25N3

Rotational constants (GHz): 0.759, 0.254, 0.223

43
C15H25N3
H -1.3578 2.1274 -1.7144
H -0.6827 -2.4988 -2.2166
C -0.1756 -0.1527 -0.8067
H 0.6728 1.8261 -0.8457
C -1.6444 0.2553 -0.6312
C -1.0412 1.7804 1.2855
C 0.7689 0.9176 -0.2385
H -4.2624 1.9520 -1.3476
H 2.5625 -3.6597 3.3084
C -3.4197 1.3049 0.5638
H -2.4366 1.0155 -2.5229
C -0.7479 -1.6010 -2.8322
H 3.7019 -2.4145 3.8227
N 2.5802 -0.6951 0.3643
H 1.0844 2.0217 1.5902
H -3.7343 1.9603 1.3766
H -2.2579 -0.6257 -0.8395
H -2.0286 -0.1101 1.4783
H 0.0528 0.4016 -2.8759
H 2.9767 -0.0675 2.3616
C 0.3897 1.2728 1.1991
C 2.8927 -0.8825 1.6667
C 2.2478 0.5347 -0.3326
H -1.1358 2.6940 0.6900
C -2.1447 1.3914 -1.5431
H -4.1420 0.4895 0.5010
C 3.4100 -3.0536 2.9924
C -3.3318 2.0379 -0.7896
H 2.5586 0.3945 -1.3640
N 2.8464 -2.8038 0.5766
C 0.1403 -0.5014 -2.2635
N 2.5563 -1.8665 -0.2850
C 3.0611 -2.2393 1.7963
H -1.2927 2.0495 2.3133
C -2.0214 0.7291 0.7774
H 1.1731 -0.8402 -2.3347
H 4.2340 -3.7267 2.7657
H -0.0218 -1.0614 -0.2108
H -1.7940 -1.3013 -2.8826
H 2.8577 1.3280 0.0999
H -0.4324 -1.8665 -3.8401
H -3.1537 3.1020 -0.6398
H 0.4914 0.3819 1.8269